Calculated positions (Å), displacements from the relaxed shape (Å), forces (eV/Å, ±0.009) and work on the way back, half of force times distance (eV), distorted molecules. Atoms in the order of the SMILES, hydrogens last

CC(=O)CC[C@H](O)[C@H](C)O

24
positions, displacements, forces, work
C -1.260 -0.527 3.481 -0.024 0.066 -0.038 7.564 3.558 1.215 -0.004
C -0.402 -0.688 2.235 0.077 0.003 0.011 -6.112 11.595 2.626 0.203
O -0.036 -1.681 1.928 0.070 0.080 0.140 4.615 -10.706 -3.764 0.530
C -0.255 0.654 1.401 -0.043 0.040 -0.104 9.819 -8.656 5.670 0.679
C 0.608 0.377 0.336 0.005 -0.104 0.110 1.679 4.194 -5.348 0.508
C -0.076 -0.016 -0.924 0.158 -0.125 0.066 -4.425 5.484 -2.979 0.791
O -1.131 -0.915 -0.864 -0.029 0.076 -0.135 2.740 -4.852 5.197 0.575
C 0.746 -0.183 -2.240 0.133 0.032 -0.026 -2.539 -0.491 2.547 0.210
C 1.456 1.160 -2.574 0.049 0.194 0.152 3.164 -12.463 -4.628 1.483
O -0.219 -0.556 -3.275 0.018 0.084 -0.011 -0.169 -0.561 0.366 0.027
H -1.232 -1.421 3.836 0.087 0.152 -0.141 -0.389 -5.712 2.451 0.624
H -2.166 -0.275 3.253 0.066 -0.081 -0.070 -5.136 2.290 -0.934 0.230
H -0.619 0.056 4.309 0.121 -0.042 0.109 -1.983 -0.475 -1.917 0.214
H 0.175 1.149 2.251 -0.121 -0.117 0.030 1.398 0.910 0.228 0.134
H -1.009 1.110 1.392 0.170 0.024 0.081 -11.477 6.129 -1.691 0.970
H 1.138 1.380 0.016 0.037 -0.048 -0.005 -0.766 -1.730 0.517 -0.026
H 1.380 -0.287 0.313 -0.003 -0.017 -0.060 2.311 -2.102 1.913 0.043
H -0.884 1.062 -1.115 0.012 0.121 0.135 2.435 -2.263 -0.111 0.130
H -0.623 -1.652 0.042 0.023 -0.064 0.167 -2.555 2.387 -3.827 0.425
H 1.368 -1.067 -1.987 0.071 -0.037 -0.047 0.495 0.558 -0.728 -0.024
H 1.715 0.661 -3.705 -0.165 -0.041 -0.036 0.362 2.085 2.451 0.117
H 2.276 1.265 -2.043 0.093 0.005 -0.021 3.615 1.159 2.342 -0.146
H 0.832 1.774 -2.806 0.087 -0.040 0.097 -6.913 7.755 -1.709 0.539
H -0.930 -1.235 -2.985 -0.041 -0.018 -0.130 2.266 1.908 0.111 0.071

Sum of the work: 8.303 eV. Energy above the relaxed shape: 8.564 eV

CC(=O)CCOC(=N)CC(C)(C)C

32
positions, displacements, forces, work
C -1.686 1.823 2.791 -0.005 0.219 -0.019 -1.261 -19.980 -2.782 2.158
C -1.212 1.906 1.551 -0.074 0.050 0.120 7.600 1.313 -6.673 0.649
O -1.592 1.561 0.462 0.179 -0.035 0.033 -2.032 -0.534 0.071 0.171
C 0.344 2.511 1.394 0.122 -0.009 0.057 -2.666 3.131 -0.895 0.202
C 1.519 1.551 1.618 0.122 -0.041 -0.003 0.517 9.213 -4.127 0.151
O 1.536 0.700 0.665 -0.030 0.072 0.084 1.696 -4.818 -4.852 0.403
C 1.000 -0.530 0.707 0.095 0.012 -0.008 -3.674 1.607 6.360 0.190
N 0.156 -0.783 1.867 -0.033 -0.012 0.127 0.702 -2.487 -6.827 0.430
C 1.268 -1.378 -0.419 0.125 0.061 0.046 -2.418 0.722 -1.647 0.167
C 0.103 -1.247 -1.576 -0.048 0.012 0.057 6.878 -0.290 -2.107 0.227
C -1.162 -1.672 -1.203 0.111 -0.100 -0.024 -7.032 2.509 4.171 0.566
C 0.227 0.122 -2.139 0.019 -0.039 0.049 -0.879 4.900 -1.403 0.138
C 0.515 -2.218 -2.671 -0.050 0.028 0.052 3.732 -1.879 -1.863 0.168
H -1.033 1.213 3.462 -0.114 0.051 0.014 0.167 0.583 -0.801 0.000
H -2.572 0.835 2.601 -0.029 -0.112 -0.152 1.534 3.498 1.149 0.305
H -1.838 2.550 3.190 0.144 -0.009 -0.055 -4.233 14.948 8.228 0.598
H 0.364 2.823 0.281 0.036 -0.116 -0.058 -0.026 -0.354 1.734 0.030
H 0.334 3.533 2.007 0.068 0.201 -0.061 0.637 -2.159 -0.910 0.168
H 2.394 2.278 1.588 0.077 0.109 -0.026 -0.496 -1.428 -0.014 0.097
H 1.344 1.282 2.472 0.054 0.198 -0.105 -0.854 -4.083 9.362 0.919
H -0.516 -1.738 1.401 -0.296 -0.042 -0.269 2.747 3.131 2.128 0.759
H 0.961 -2.261 -0.028 -0.126 0.212 0.091 0.024 -3.335 0.921 0.313
H 2.279 -1.398 -0.767 0.124 -0.138 0.064 0.326 0.306 -0.433 0.015
H -1.486 -2.670 -0.862 -0.146 -0.087 -0.093 1.389 0.108 0.148 0.113
H -1.523 -0.844 -0.275 0.093 0.020 0.151 0.466 -2.404 -2.466 0.189
H -1.921 -1.519 -2.000 0.034 -0.008 0.027 0.565 0.410 0.218 -0.011
H -0.394 0.337 -3.095 0.025 0.104 -0.017 0.650 -0.797 1.516 0.046
H -0.127 0.909 -1.413 0.030 0.022 0.051 -0.249 -0.976 -0.447 0.026
H 1.210 0.689 -2.410 -0.018 0.258 0.057 -0.843 -2.243 0.512 0.267
H 0.083 -2.043 -3.678 0.194 0.129 -0.102 -0.469 0.012 0.891 0.090
H 1.848 -1.954 -3.113 0.271 0.084 -0.039 -3.661 -1.252 1.744 0.583
H 0.276 -3.364 -2.346 -0.258 -0.091 0.010 1.166 2.629 -0.902 0.275

Sum of the work: 10.402 eV. Energy above the relaxed shape: 10.586 eV

C#CCC(=O)/C=C/C

16
positions, displacements, forces, work
C -2.468 0.133 -2.215 -0.021 0.062 -0.031 0.049 -0.595 0.958 0.034
C -2.330 -0.246 -1.053 -0.036 0.061 -0.003 -0.048 0.702 -2.413 -0.026
C -2.090 -0.769 0.270 -0.024 0.006 -0.043 1.381 1.664 1.425 0.042
C -0.522 -1.025 0.614 0.065 -0.016 0.002 -2.764 0.016 -1.553 0.092
O -0.263 -2.112 1.067 -0.043 -0.054 -0.028 0.897 0.592 0.172 0.038
C 0.410 0.113 0.240 0.079 -0.003 -0.078 -8.721 -3.268 0.062 0.342
C 1.588 -0.050 0.456 -0.052 -0.066 -0.115 11.150 0.493 3.925 0.532
C 2.542 1.191 0.314 -0.095 0.097 -0.010 6.904 -12.123 3.132 0.932
H -2.629 0.350 -3.272 -0.038 -0.045 -0.088 0.164 -0.060 1.062 0.048
H -2.419 -0.016 1.038 0.016 0.011 0.018 0.180 -0.500 -0.626 0.007
H -2.678 -1.640 0.441 -0.084 0.068 -0.058 -0.062 -0.864 0.167 0.032
H 0.024 0.985 -0.081 0.116 -0.033 0.024 -1.556 2.616 -1.208 0.148
H 2.001 -0.957 1.016 0.005 -0.035 0.034 -0.611 1.156 -1.267 0.043
H 3.165 1.436 1.191 0.006 0.088 -0.055 -0.776 -0.148 -0.144 0.005
H 2.160 1.891 -0.101 -0.007 -0.101 -0.031 -4.825 8.715 -4.934 0.347
H 3.352 0.686 -0.417 -0.043 -0.071 -0.033 -1.362 1.604 1.240 0.048

Sum of the work: 2.663 eV. Energy above the relaxed shape: 2.458 eV

Fc1ccc(/C=C\C=N/C(F)(F)F)cc1

22
positions, displacements, forces, work
F 1.301 2.850 3.655 0.000 0.000 0.000 -0.043 -0.021 -0.009 0.000
C 0.765 1.936 2.834 0.000 0.000 0.000 0.270 0.162 0.081 0.000
C 1.566 1.351 1.872 0.000 0.000 0.000 3.727 0.923 -0.316 0.000
C 1.004 0.406 1.024 0.000 0.000 0.000 0.223 0.014 -0.084 0.000
C -0.346 0.055 1.133 0.000 0.000 0.000 -0.033 0.031 0.061 0.000
C -0.975 -0.936 0.254 0.000 0.000 0.000 0.022 -0.004 -0.064 0.000
C -0.773 -1.105 -1.068 0.000 0.000 0.000 -0.014 -0.003 0.044 0.000
C 0.026 -0.194 -1.878 0.000 0.000 0.000 0.015 -0.001 -0.019 0.000
N 0.444 -0.338 -3.081 0.000 0.000 0.000 -0.007 -0.006 -0.010 0.000
C 0.171 -1.555 -3.753 0.000 0.000 0.000 0.001 -0.007 0.035 0.000
F 0.613 -2.635 -3.089 0.000 0.000 0.000 0.000 0.010 -0.001 0.000
F 0.769 -1.555 -4.936 0.000 0.000 0.000 0.009 0.000 -0.017 0.000
F -1.141 -1.734 -3.971 0.000 0.000 0.000 -0.010 0.003 -0.010 0.000
C -1.112 0.645 2.145 0.000 0.000 0.000 -0.026 -0.006 -0.006 0.000
C -0.568 1.598 2.993 0.000 0.000 0.000 -0.010 -0.044 -0.033 0.000
H 2.817 1.680 1.787 0.209 0.055 -0.015 -4.116 -1.060 0.309 0.462
H 1.629 -0.087 0.293 0.000 0.000 0.000 -0.023 0.001 0.013 0.000
H -1.684 -1.600 0.734 0.000 0.000 0.000 -0.012 -0.008 0.012 0.000
H -1.277 -1.919 -1.566 0.000 0.000 0.000 0.002 -0.004 0.000 0.000
H 0.278 0.758 -1.422 0.000 0.000 0.000 -0.001 0.012 0.015 0.000
H -2.150 0.364 2.258 0.000 0.000 0.000 0.011 0.000 -0.006 0.000
H -1.153 2.070 3.768 0.000 0.000 0.000 0.014 0.007 0.003 0.000

Sum of the work: 0.462 eV. Energy above the relaxed shape: 0.563 eV